A relaxed molecule: calculated positions (Å); atoms in the order of the SMILES, hydrogens last

19
C7H9NOS
C -2.273 1.978 -1.657
C -1.683 2.092 -0.470
C -0.868 1.021 0.179
S -1.580 0.575 1.799
O -0.767 -0.075 -0.698
C 0.207 -0.986 -0.457
C 1.087 -1.013 0.543
C 2.105 -2.115 0.631
C 3.477 -1.604 0.546
N 4.554 -1.188 0.484
H -2.183 1.079 -2.246
H -2.855 2.795 -2.056
H -1.778 2.997 0.116
H 0.130 1.401 0.413
H -2.846 0.558 1.366
H 0.196 -1.752 -1.220
H 1.106 -0.268 1.324
H 2.012 -2.657 1.573
H 1.958 -2.836 -0.173

Bonds of each atom but hydrogen, with their lengths:
C1: C2 1.330, H11 1.079, H12 1.080
C2: C1 1.330, C3 1.494, H13 1.082
C3: C2 1.494, S4 1.825, O5 1.407, H14 1.093
S4: C3 1.825, H15 1.338
O5: C3 1.407, C6 1.355
C6: O5 1.355, C7 1.332, H16 1.081
C7: C6 1.332, C8 1.503, H17 1.080
C8: C7 1.503, C9 1.467, H18 1.091, H19 1.090
C9: C8 1.467, N10 1.156
N10: C9 1.156

Double bonds: C1=C2, C6=C7
Triple bond: C9#N10

C3 [C@@H]: H14, S4, O5 clockwise seen from C2
C6=C7 E: O5 and C8 on opposite sides

SMILES: C=C[C@@H](S)O/C=C/CC#N